## Geometry and vibrations, calculated (isolated molecules, Å, at the energy minimum)

### C=C(C)C(=O)CC(=O)OC, C7H10O3

20
C=C(C)C(=O)CC(=O)OC
C -0.834 0.259 -2.686
H -1.340 -0.550 -3.209
H -1.612 0.924 -2.313
H 1.846 0.449 -2.212
C -0.016 -0.278 -1.553
H 0.805 2.133 2.097
C -0.769 -1.050 -0.526
C -0.044 -1.536 0.721
C 1.308 -0.105 -1.456
C 0.483 -0.407 1.572
C -0.046 1.640 2.559
H 0.229 1.309 3.556
H -0.902 2.303 2.596
O -1.947 -1.295 -0.684
O 1.594 -0.341 2.031
H -0.769 -2.102 1.302
H 0.794 -2.180 0.466
O -0.461 0.524 1.762
H -0.205 0.802 -3.388
H 1.889 -0.500 -0.635

Frequencies (harmonic, cm-1): 34, 56, 72, 108, 152, 172, 184, 270, 282, 348, 379, 405, 460, 539, 608, 636, 704, 745, 828, 871, 951, 961, 970, 1023, 1062, 1074, 1126, 1186, 1201, 1220, 1293, 1315, 1374, 1419, 1454, 1468, 1479, 1480, 1497, 1501, 1508, 1683, 1737, 1796, 3050, 3068, 3086, 3120, 3141, 3148, 3150, 3153, 3185, 3243
Zero-point energy: 4.400 eV
Entropy at 298.15 K (vibrations below 60 cm^-1 counted as 60): 437.1 J/(mol K)
Rotational constants (GHz): 2.059, 0.872, 0.831

### C=C(C)C(=O)CC(=O)c1ccc(F)cc1, C12H11FO2

26
C=C(C)C(=O)CC(=O)c1ccc(F)cc1
H 1.095 0.184 2.536
O 2.259 -0.805 -0.215
C 2.172 1.484 0.291
F -3.626 -2.586 -2.543
C -1.584 -2.347 -1.422
C 1.652 2.458 1.048
C -1.390 -0.644 0.283
C 3.156 1.734 -0.810
C 0.813 -0.306 1.608
H 0.200 -1.979 -0.309
C -0.830 -1.686 -0.459
C -3.481 -0.922 -0.900
H -4.508 -0.652 -1.093
H 3.385 2.795 -0.882
O -1.140 1.006 1.946
C -0.628 0.098 1.322
H 0.880 -1.385 1.735
C -2.718 -0.269 0.052
H 0.930 2.266 1.829
H 4.077 1.180 -0.635
H 2.760 1.388 -1.764
C -2.893 -1.951 -1.619
H 1.933 3.488 0.878
H -1.171 -3.151 -2.012
C 1.790 0.063 0.496
H -3.134 0.540 0.636

Frequencies (harmonic, cm-1): 19, 50, 68, 83, 112, 147, 176, 182, 266, 296, 314, 356, 390, 405, 423, 461, 473, 498, 523, 592, 618, 640, 665, 700, 725, 755, 834, 839, 849, 877, 947, 965, 976, 985, 999, 1018, 1032, 1047, 1074, 1110, 1121, 1179, 1196, 1272, 1276, 1307, 1332, 1334, 1372, 1420, 1443, 1458, 1481, 1484, 1502, 1551, 1638, 1651, 1681, 1714, 1736, 3050, 3083, 3119, 3140, 3147, 3153, 3205, 3208, 3220, 3221, 3248
Zero-point energy: 5.482 eV
Entropy at 298.15 K (vibrations below 60 cm^-1 counted as 60): 491.2 J/(mol K)
Rotational constants (GHz): 1.143, 0.327, 0.289

### C=CC(=O)CC(=O)C(F)(F)F, C6H5F3O2

16
C=CC(=O)CC(=O)C(F)(F)F
H -0.456 -0.122 -1.645
H -1.747 -1.971 -0.487
C 0.402 1.557 -0.681
C 0.680 -0.784 0.057
C 0.210 -2.163 0.298
F 1.330 3.227 0.731
C -0.259 0.204 -0.624
F -0.815 3.173 0.495
O 1.798 -0.441 0.381
H -1.203 0.255 -0.081
C 0.294 2.425 0.592
C -1.008 -2.607 -0.021
F 0.175 1.679 1.691
H 0.944 -2.807 0.763
O 0.952 2.004 -1.647
H -1.297 -3.628 0.179

Frequencies (harmonic, cm-1): 9, 37, 77, 129, 134, 204, 229, 242, 356, 413, 428, 488, 515, 544, 565, 639, 683, 720, 790, 868, 956, 979, 1004, 1023, 1086, 1182, 1196, 1222, 1265, 1304, 1343, 1378, 1453, 1460, 1669, 1740, 1824, 3066, 3127, 3159, 3193, 3251
Zero-point energy: 2.848 eV
Entropy at 298.15 K (vibrations below 60 cm^-1 counted as 60): 432.7 J/(mol K)
Rotational constants (GHz): 2.064, 0.665, 0.652